Conformers (calculated, isolated molecules, atoms numbered as in the SMILES, hydrogens last, from a machine-learned potential, ±0.1 kcal/mol):

**CP(C)[C@H]1[C@H](C#Cc2ccccc2)CC[C@@H]2CCC[C@]21C(F)(F)F**

conformer	shape	ΔE (kcal/mol)
1	C1-P2-C4-C5 55°; C19-C20-C21-F22 63°	0.00
2	C1-P2-C4-C5 142°; C19-C20-C21-F22 -30°; P2 on C4 axial; C6 on C5 axial; C17 on C16 equatorial; C19 on C20 equatorial; C21 on C20 axial	0.56
3	C1-P2-C4-C5 78°; C19-C20-C21-F22 -51°	0.59
4	C1-P2-C4-C5 79°; C19-C20-C21-F22 -51°	0.67
5	C1-P2-C4-C5 43°; C19-C20-C21-F22 -31°; P2 on C4 axial; C6 on C5 axial; C17 on C16 equatorial; C19 on C20 equatorial; C21 on C20 axial	0.82

**CP(C)[C@H]1[C@@H](C#Cc2ccccc2)CC[C@H]2CCC[C@@]21C(F)(F)F**

conformer	shape	ΔE (kcal/mol)
1	C1-P2-C4-C5 -28°; C19-C20-C21-F22 146°; P2 on C4 equatorial; C6 on C5 axial; C17 on C16 equatorial; C19 on C20 equatorial; C21 on C20 axial	0.00
2	C1-P2-C4-C5 60°; C19-C20-C21-F22 54°; P2 on C4 equatorial; C6 on C5 axial; C17 on C16 equatorial; C19 on C20 equatorial; C21 on C20 axial	0.51
3	C1-P2-C4-C5 158°; C19-C20-C21-F22 53°; P2 on C4 equatorial; C6 on C5 axial; C17 on C16 equatorial; C19 on C20 equatorial; C21 on C20 axial	0.83
4	C1-P2-C4-C5 -175°; C19-C20-C21-F22 171°; P2 on C4 equatorial; C6 on C5 axial; C17 on C16 equatorial; C19 on C20 equatorial; C21 on C20 axial	4.41
5	C1-P2-C4-C5 73°; C19-C20-C21-F22 67°	5.89

**CC(=O)OCSSCP(C)C**

conformer	shape	ΔE (kcal/mol)
1	C1-C2-O4-C5 177°; C2-O4-C5-S6 -79°; O4-C5-S6-S7 -71°; C5-S6-S7-C8 -92°; S6-S7-C8-P9 76°	0.00
2	C1-C2-O4-C5 176°; C2-O4-C5-S6 -82°; O4-C5-S6-S7 -74°; C5-S6-S7-C8 87°; S6-S7-C8-P9 -145°	0.02
3	C1-C2-O4-C5 176°; C2-O4-C5-S6 -80°; O4-C5-S6-S7 -76°; C5-S6-S7-C8 84°; S6-S7-C8-P9 167°	0.42
4	C1-C2-O4-C5 -176°; C2-O4-C5-S6 82°; O4-C5-S6-S7 75°; C5-S6-S7-C8 -87°; S6-S7-C8-P9 162°	0.57
5	C1-C2-O4-C5 178°; C2-O4-C5-S6 179°; O4-C5-S6-S7 71°; C5-S6-S7-C8 -87°; S6-S7-C8-P9 174°	0.81